Enthalpies of isomers of C4H4BrClO, computed (gas phase, 298.15 K, ±0.3 kcal/mol)

isomer	enthalpy above the lowest of these (kcal/mol)
O=C(/C=C/Cl)CBr	0.0
O=C(/C=C/Br)CCl	1.7
O=C=C(CCl)CBr	3.0
O=C=C(Br)CCCl	8.6